Calculated enthalpies of isomers (isolated molecules, 298.15 K, from a machine-learned potential, ±1.4 kJ/mol)

C6H9NO2

isomer: ΔH relative to the lowest isomer listed (kJ/mol)
C=C[C@@H](C=O)NC(C)=O: 23
CC(=O)N/C=C\CC=O: 1
C[C@@H](C=O)/C=C\C(N)=O: 0

C3H9BrSi

[SiH3]CCCBr: 1
CC[C@@H]([SiH3])Br: 0